**Tautomers, calculated (gas phase, 298.15 K, ±0.02 eV)**

tautomer A: tautomer B | ΔH (A to B) (eV) | ΔG (A to B) (eV) | B at equilibrium (%)
c1cc2cc3[nH]cnc3cc2cn1: c1nc2cc3cc[nH]cc3cc2n1 | 0.814 | 0.816 | <1
c1cc2cc3[nH]cnc3cc2cn1: c1cc2cc3nc[nH]c3cc2cn1 | 0.009 | 0.009 | 41
c1cc2cc[nH]c2cn1: c1cc2cc[nH]cc-2n1 | 0.466 | 0.472 | <1